Bond strengths (calculated, isolated molecules, 298.15 K, ±0.5 kcal/mol):

C[Si](C)(C)CNC(=O)CN

bond	radicals formed	bond dissociation enthalpy (kcal/mol)
C-Si	C[Si](C)C + [CH2]NC(=O)CN	81.8
C-C	C[Si](C)(C)CN[C]=O + [CH2]N	82.5
C-H	C[Si](C)(C)CNC(=O)[CH]N + hydrogen atom, [H]	83.6
C-N	[CH2]C(=O)NC[Si](C)(C)C + amino radical, [NH2]	84.3
C-H	C[Si](C)(C)[CH]NC(=O)CN + hydrogen atom, [H]	88.3
C-Si	methyl radical, [CH3] + C[Si](C)CNC(=O)CN	92.7
C-N	[CH2][Si](C)(C)C + [NH]C(=O)CN	93.2
C-N	C[Si](C)(C)C[NH] + NC[C]=O	94.1
N-H	C[Si](C)(C)CNC(=O)C[NH] + hydrogen atom, [H]	99.5
C-H	[CH2][Si](C)(C)CNC(=O)CN + hydrogen atom, [H]	101.2
N-H	C[Si](C)(C)C[N]C(=O)CN + hydrogen atom, [H]	102.1

CSc1ccnc(CO)c1

bond	radicals formed	bond dissociation enthalpy (kcal/mol)
C-S	methyl radical, [CH3] + OCc1cc([S])ccn1	72.0
C-H	CSc1ccnc([CH]O)c1 + hydrogen atom, [H]	79.8
C-O	[CH2]c1cc(SC)ccn1 + hydroxyl radical, [OH]	85.1
C-S	C[S] + OCc1c[c]ccn1	87.3
C-H	[CH2]Sc1ccnc(CO)c1 + hydrogen atom, [H]	95.0
C-C	CSc1c[c]ncc1 + [CH2]O	97.7
O-H	CSc1ccnc(C[O])c1 + hydrogen atom, [H]	106.2
C-H	CSc1c[c]nc(CO)c1 + hydrogen atom, [H]	108.3
C-H	CSc1[c]c(CO)ncc1 + hydrogen atom, [H]	112.8
C-H	CSc1[c]cnc(CO)c1 + hydrogen atom, [H]	113.8

CCC1CCC(C2CC2)C1

bond	radicals formed	bond dissociation enthalpy (kcal/mol)
C-C	ethyl radical, [CH2]C + [CH]1CCC(C2CC2)C1	85.5
C-C	methyl radical, [CH3] + [CH2]C1CCC(C2CC2)C1	89.5
C-H	CCC1CC[C](C2CC2)C1 + hydrogen atom, [H]	92.9
C-H	CC[C]1CCC(C2CC2)C1 + hydrogen atom, [H]	95.0
C-C	CCC1C[CH]CC1 + [CH]1CC1	95.0
C-H	CCC1[CH]CC(C2CC2)C1 + hydrogen atom, [H]	96.3
C-H	CCC1[CH]C(C2CC2)CC1 + hydrogen atom, [H]	96.6
C-H	CCC1C[CH]C(C2CC2)C1 + hydrogen atom, [H]	96.9
C-H	C[CH]C1CCC(C2CC2)C1 + hydrogen atom, [H]	98.8
C-H	[CH2]CC1CCC(C2CC2)C1 + hydrogen atom, [H]	101.2
C-H	CCC1CCC([C]2CC2)C1 + hydrogen atom, [H]	106.2
C-H	CCC1CCC(C2[CH]C2)C1 + hydrogen atom, [H]	108.7

NC1CCCC(N)O1

bond	radicals formed	bond dissociation enthalpy (kcal/mol)
C-N	amino radical, [NH2] + NC1CCC[CH]O1	89.7
C-H	N[C]1CCCC(N)O1 + hydrogen atom, [H]	93.8
C-H	NC1C[CH]CC(N)O1 + hydrogen atom, [H]	98.7
C-H	NC1[CH]CCC(N)O1 + hydrogen atom, [H]	100.8
N-H	[NH]C1CCCC(N)O1 + hydrogen atom, [H]	102.5

CC(=O)OCSCCl

bond	radicals formed	bond dissociation enthalpy (kcal/mol)
C-S	CC(=O)OC[S] + [CH2]Cl	71.3
C-S	[CH2]OC(C)=O + [S]CCl	74.2
C-Cl	[CH2]SCOC(C)=O + chlorine atom, [Cl]	76.9
C-O	CC([O])=O + [CH2]SCCl	82.0
C-C	methyl radical, [CH3] + O=[C]OCSCCl	94.8
C-H	CC(=O)OCS[CH]Cl + hydrogen atom, [H]	94.9
C-H	CC(=O)O[CH]SCCl + hydrogen atom, [H]	95.9
C-H	[CH2]C(=O)OCSCCl + hydrogen atom, [H]	98.5
C-O	acetyl radical, C[C]=O + [O]CSCCl	98.9

C=C(C)C(O)C(O)CCCO

bond	radicals formed	bond dissociation enthalpy (kcal/mol)
C-C	C=C(C)[CH]O + O[CH]CCCO	72.0
C-H	C=C(C)[C](O)C(O)CCCO + hydrogen atom, [H]	83.7
C-O	C=C(C)[CH]C(O)CCCO + hydroxyl radical, [OH]	85.1
C-C	[CH2]CC(O)C(O)C(=C)C + [CH2]O	87.7
C-H	[CH2]C(=C)C(O)C(O)CCCO + hydrogen atom, [H]	88.1
C-C	C=C(C)C(O)[CH]O + [CH2]CCO	88.6
C-C	[CH2]C(O)C(O)C(=C)C + [CH2]CO	91.7
C-H	C=C(C)C(O)[C](O)CCCO + hydrogen atom, [H]	93.1
C-C	C=[C]C + O[CH]C(O)CCCO	93.9
C-H	C=C(C)C(O)C(O)CC[CH]O + hydrogen atom, [H]	94.7
C-O	[CH2]CCC(O)C(O)C(=C)C + hydroxyl radical, [OH]	95.9
C-O	C=C(C)C(O)[CH]CCCO + hydroxyl radical, [OH]	97.5
C-H	C=C(C)C(O)C(O)C[CH]CO + hydrogen atom, [H]	98.0
C-H	C=C(C)C(O)C(O)[CH]CCO + hydrogen atom, [H]	99.6
C-C	C=[C]C(O)C(O)CCCO + methyl radical, [CH3]	99.9
O-H	C=C(C)C([O])C(O)CCCO + hydrogen atom, [H]	106.8
O-H	C=C(C)C(O)C(O)CCC[O] + hydrogen atom, [H]	107.0
O-H	C=C(C)C(O)C([O])CCCO + hydrogen atom, [H]	107.9
C-H	[CH]=C(C)C(O)C(O)CCCO + hydrogen atom, [H]	112.2

NC(=O)COC(=O)C[N+](=O)[O-]

bond	radicals formed	bond dissociation enthalpy (kcal/mol)
C-N	[CH2]C(=O)OCC(N)=O + O=[N+][O-]	52.8
C-C	N[C]=O + [CH2]OC(=O)C[N+](=O)[O-]	87.7
C-O	[CH2]C(N)=O + [O]C(=O)C[N+](=O)[O-]	89.4
C-C	NC(=O)CO[C]=O + [CH2][N+](=O)[O-]	89.7
C-H	NC(=O)[CH]OC(=O)C[N+](=O)[O-] + hydrogen atom, [H]	95.3
C-H	NC(=O)COC(=O)[CH][N+](=O)[O-] + hydrogen atom, [H]	98.9
C-O	NC(=O)C[O] + O=[C]C[N+](=O)[O-]	99.2
C-N	amino radical, [NH2] + O=[C]COC(=O)C[N+](=O)[O-]	102.0
N-H	[NH]C(=O)COC(=O)C[N+](=O)[O-] + hydrogen atom, [H]	114.7

fluorocyclohexane, FC1CCCCC1

bond	radicals formed	bond dissociation enthalpy (kcal/mol)
C-H	F[C]1CCCCC1 + hydrogen atom, [H]	98.3
C-H	FC1C[CH]CCC1 + hydrogen atom, [H]	99.0
C-H	FC1CC[CH]CC1 + hydrogen atom, [H]	99.3
C-H	FC1[CH]CCCC1 + hydrogen atom, [H]	100.2
C-F	fluorine atom, [F] + [CH]1CCCCC1	115.6